Tautomers, computed (isolated molecules, 298.15 K, machine-learned potential, ±0.02 eV)

tautomer A: tautomer B; ΔH (A to B) (eV); ΔG (A to B) (eV); B at equilibrium (%)
- CCCNS(=O)(=O)COC(C)=O: C=C(O)OCS(=O)(=O)NCCC; 1.122; 1.138; <1